Calculated positions (Å) and forces (eV/Å, ±0.009), distorted molecules. Atoms in the order of the SMILES, hydrogens last

CS/C=C(/C)C(C)C:

Energy above the relaxed shape: 0.28 eV

atom x y z Fx Fy Fz
C1 -2.06 -1.86 2.52 0.00 -0.02 0.02
S2 -1.41 -0.30 1.89 0.00 0.02 -0.02
C3 -0.07 -0.93 0.95 0.17 -0.09 -0.08
C4 0.46 -0.32 -0.13 -0.75 0.91 -0.15
C5 1.64 -0.81 -0.84 1.40 -3.86 2.51
C6 -0.10 0.98 -0.66 -0.28 0.14 0.14
C7 -0.10 1.02 -2.19 0.01 0.01 0.02
C8 0.67 2.17 -0.09 -0.01 0.01 0.00
H9 -1.30 -2.39 3.09 -0.01 0.01 -0.01
H10 -2.89 -1.61 3.18 0.03 0.00 -0.02
H11 -2.42 -2.48 1.71 -0.01 0.01 0.00
H12 0.38 -1.84 1.33 0.01 -0.01 -0.01
H13 1.47 -1.18 -1.82 -0.31 0.08 -1.02
H14 2.03 -1.78 -0.26 -0.70 1.86 -1.16
H15 2.49 -0.17 -0.81 0.50 0.89 -0.20
H16 -1.13 1.05 -0.32 -0.04 0.06 -0.01
H17 -0.60 1.93 -2.53 -0.01 0.01 0.00
H18 -0.63 0.17 -2.61 0.00 -0.01 -0.01
H19 0.91 1.03 -2.59 -0.02 0.00 0.00
H20 0.63 2.17 1.00 0.00 0.00 -0.01
H21 0.25 3.10 -0.45 0.01 -0.01 0.00
H22 1.72 2.13 -0.39 0.00 0.00 0.00

COc1ccc(CC=C=Cc2ccccc2)cc1:

Energy above the relaxed shape: 2.77 eV

atom x y z Fx Fy Fz
C1 2.79 3.35 3.69 0.40 0.12 -2.12
O2 1.63 2.79 3.19 -2.13 -1.28 0.18
C3 1.67 1.54 2.61 -0.77 1.17 -1.57
C4 2.87 0.97 2.22 -1.22 -2.95 -1.30
C5 2.82 -0.26 1.41 -0.78 1.55 1.94
C6 1.58 -0.81 1.04 3.72 1.24 -0.67
C7 1.69 -1.99 0.13 -8.08 -0.86 2.89
C8 1.29 -1.73 -1.23 3.97 1.97 -1.31
C9 0.22 -1.89 -1.90 -3.15 -1.70 -1.20
C10 -0.93 -2.22 -2.49 1.78 3.89 2.25
C11 -2.05 -1.30 -2.49 3.12 2.49 2.17
C12 -3.18 -1.60 -3.03 -4.84 -4.20 -2.22
C13 -4.33 -0.80 -2.90 -1.79 -1.53 -2.73
C14 -4.30 0.43 -2.44 2.57 2.19 3.08
C15 -3.06 0.86 -1.75 -1.39 -3.93 -3.20
C16 -1.99 -0.03 -1.85 1.60 1.14 1.32
C17 0.44 -0.08 1.29 1.69 0.11 1.12
C18 0.41 1.04 2.06 1.59 1.51 1.51
H19 3.40 3.57 2.82 0.46 0.28 0.19
H20 2.51 4.27 4.15 -0.03 0.32 0.65
H21 3.32 2.65 4.28 0.62 -0.49 1.23
H22 3.82 1.31 2.54 0.80 0.55 0.29
H23 3.75 -0.77 1.22 -0.09 0.07 -0.18
H24 0.74 -2.70 0.57 2.47 1.18 -1.03
H25 2.52 -2.53 0.28 3.43 -1.87 0.22
H26 2.12 -1.18 -1.77 -0.69 -0.40 0.11
H27 -1.05 -3.11 -2.93 -0.27 -3.23 -1.71
H28 -3.30 -2.66 -3.43 0.04 1.60 0.25
H29 -5.30 -1.08 -3.41 1.19 -0.30 0.59
H30 -5.17 1.03 -2.37 -0.53 0.49 -0.12
H31 -3.01 1.79 -1.34 0.41 2.38 1.30
H32 -1.01 0.24 -1.37 -1.18 -0.13 -0.52
H33 -0.39 -0.54 0.95 -3.33 -1.00 -1.19
H34 -0.50 1.60 2.30 0.40 -0.38 -0.19

COP(=O)(/C=C/CC=O)OC:

Energy above the relaxed shape: 0.24 eV

atom x y z Fx Fy Fz
C1 -1.14 1.99 -1.01 -0.53 0.89 0.91
O2 -0.30 1.06 -1.63 -1.01 0.00 -1.47
P3 0.79 0.38 -0.79 2.34 -0.90 0.39
O4 1.58 1.30 0.01 0.12 0.55 0.49
C5 0.06 -0.92 0.14 -0.03 0.38 0.98
C6 -0.05 -0.78 1.48 0.37 0.21 -1.29
C7 -0.78 -1.76 2.32 0.36 0.83 1.55
C8 -2.02 -1.16 2.94 -0.48 0.55 0.09
O9 -2.45 -0.05 2.68 0.30 -0.97 0.28
O10 1.62 -0.40 -1.89 -0.09 -0.28 -0.39
C11 2.48 0.32 -2.81 -0.40 -1.13 -0.24
H12 -0.57 2.83 -0.63 0.04 -0.11 0.07
H13 -1.71 1.54 -0.19 0.14 -0.05 0.02
H14 -1.85 2.36 -1.73 -0.24 0.01 -0.52
H15 -0.32 -1.78 -0.39 -0.29 -0.31 -0.04
H16 0.40 0.10 1.96 -0.34 -0.44 -0.21
H17 -0.14 -2.08 3.18 -0.30 -0.03 -0.44
H18 -1.07 -2.64 1.79 -0.16 -0.85 -0.54
H19 -2.54 -1.82 3.70 0.22 0.38 -0.42
H20 3.09 -0.42 -3.38 -0.71 0.67 0.70
H21 3.10 0.96 -2.22 0.60 0.53 0.23
H22 1.86 0.89 -3.49 0.08 0.06 -0.13

CC#C/C=C\C=C\C(C)=O:

Energy above the relaxed shape: 5.54 eV

atom x y z Fx Fy Fz
C1 1.62 1.91 2.81 -1.63 11.26 -2.67
C2 1.06 0.87 2.35 -5.23 -14.52 -3.36
C3 0.64 -0.37 2.22 1.25 5.33 -1.15
C4 0.13 -1.63 1.69 2.53 -0.31 6.13
C5 -0.33 -1.94 0.48 0.04 -5.52 6.69
C6 -0.58 -1.12 -0.43 2.41 10.00 -6.23
C7 -0.83 -1.41 -1.69 -3.76 -1.21 -2.90
C8 -1.15 -0.42 -2.80 -1.48 -6.28 -5.13
C9 -0.78 0.93 -2.74 3.24 1.57 5.14
O10 -1.61 -0.96 -3.96 1.86 2.65 5.55
H11 2.21 2.55 2.10 -0.53 -0.82 0.05
H12 0.72 2.71 3.06 1.75 -1.39 -0.48
H13 2.13 1.99 3.60 3.81 -0.63 6.18
H14 0.33 -2.39 2.66 -1.01 1.36 -3.25
H15 -0.79 -2.88 0.39 0.01 -1.58 -0.14
H16 -0.06 -0.03 -0.36 -1.56 -2.05 0.42
H17 -1.29 -2.45 -1.85 0.94 1.37 -0.34
H18 -0.65 1.51 -3.54 -0.87 1.83 -3.61
H19 -1.14 1.50 -1.86 -0.56 -0.32 -0.66
H20 0.34 0.99 -2.40 -1.19 -0.76 -0.22

COC(=O)c1ccc(C)s1:

Energy above the relaxed shape: 1.87 eV

atom x y z Fx Fy Fz
C1 3.31 1.73 0.81 -3.15 1.19 -5.29
O2 2.14 0.82 0.56 0.85 1.18 0.46
C3 0.99 1.49 0.11 1.47 -5.61 0.92
O4 0.99 2.63 -0.07 -0.75 4.58 -0.83
C5 -0.09 0.47 -0.12 1.91 1.63 0.58
C6 -1.34 0.79 -0.59 4.87 1.87 1.35
C7 -2.06 -0.28 -0.58 -6.33 -6.49 -1.73
C8 -1.51 -1.53 -0.27 3.02 6.38 1.07
C9 -2.07 -2.78 -0.15 -0.85 -5.30 -1.75
S10 0.16 -1.16 0.28 -1.51 -0.47 -0.73
H11 3.56 2.27 -0.20 -0.51 -1.08 1.69
H12 3.08 2.51 1.45 -0.80 1.35 1.70
H13 4.13 1.22 1.08 2.48 -2.44 1.18
H14 -1.52 1.77 -0.81 -0.98 2.22 -0.71
H15 -3.11 -0.32 -0.98 1.01 0.20 0.57
H16 -3.11 -2.86 -0.49 0.51 0.20 -0.17
H17 -1.40 -3.48 -0.78 -1.37 0.59 0.71
H18 -2.06 -3.24 0.81 0.14 0.00 1.02

COS(=O)(=O)OCS(C)(=O)=O:

Energy above the relaxed shape: 0.50 eV

atom x y z Fx Fy Fz
C1 0.22 -2.28 1.11 -4.09 1.29 -0.89
O2 0.58 -0.87 1.26 0.16 -0.81 0.31
S3 1.76 -0.41 0.38 -0.31 0.15 -1.50
O4 2.79 -1.35 0.28 0.60 -0.93 0.57
O5 2.00 0.93 0.71 0.16 1.26 0.69
O6 1.14 -0.45 -1.08 -0.94 1.19 -0.80
C7 0.40 0.74 -1.55 0.18 -1.81 2.72
S8 -1.30 0.82 -0.94 -1.08 -1.49 -0.64
C9 -1.32 1.66 0.61 3.08 0.70 -0.53
O10 -1.92 1.67 -1.93 0.02 0.01 0.26
O11 -1.78 -0.55 -0.75 0.59 1.45 -0.04
H12 1.02 -2.91 1.27 1.53 -1.06 0.27
H13 -0.29 -2.39 0.09 1.06 0.02 1.26
H14 -0.63 -2.42 1.84 1.22 0.09 -0.60
H15 0.90 1.62 -1.29 0.75 1.11 0.50
H16 0.33 0.67 -2.58 -0.31 -0.48 -1.99
H17 -2.33 1.77 0.91 -1.08 0.09 0.26
H18 -0.80 2.66 0.42 -0.92 -1.25 0.43
H19 -0.70 1.07 1.31 -0.64 0.45 -0.29